## Calculated tautomeric equilibria (gas phase, 298.15 K, ±0.4 to 1 kcal/mol)

tautomer A	tautomer B	ΔH (A to B) (kcal/mol)	ΔG (A to B) (kcal/mol)	B at equilibrium (%)
COC(O)CC(=O)C=C(C)C	C=C(C)CC(=O)CC(O)OC	2.9	3.5	<1
C=C(C)C=C(O)CC(O)OC	C=C(C)CC(=O)CC(O)OC	-6.0	-6.4	>99
C=C(C)CC(O)=CC(O)OC	C=C(C)CC(=O)CC(O)OC	-9.7	-9.4	>99
COC(O)C=C(O)C=C(C)C	C=C(C)CC(=O)CC(O)OC	-6.8	-6.2	>99
NC(Br)=C(O)NCS	NC(Br)C(=O)NCS	-23.2	-23.2	>99
NC(Br)C(O)=NCS	NC(Br)C(=O)NCS	-14.3	-14.6	>99
N=C(Br)C(O)NCS	NC(Br)C(=O)NCS	-23.2	-23.3	>99
OB(O)N(O)c1nn[nH]n1	OB(O)N(O)c1nnn[nH]1	-4.2	-4.4	>99
OC(=Nc1c2ccccc2cc2cnccc12)c1cccnc1	O=C(Nc1c2ccccc2cc2cnccc12)c1cccnc1	-6.6	-6.6	>99
N=C(O)c1nc(CO)cc(C(F)(F)F)n1	NC(=O)c1nc(CO)cc(C(F)(F)F)n1	-12.3	-12.7	>99
C=C(O)c1cc(C(=O)O)nc(C(=C)O)n1	CC(=O)c1cc(C(=O)O)nc(C(C)=O)n1	-12.9	-14.3	>99
C=C(O)c1cc(C(=O)O)nc(C(C)=O)n1	CC(=O)c1cc(C(=O)O)nc(C(C)=O)n1	-6.7	-7.5	>99
C=C(O)c1nc(C(C)=O)cc(C(=O)O)n1	CC(=O)c1cc(C(=O)O)nc(C(C)=O)n1	-5.0	-5.8	>99